Bonds broken and formed (calculated, isolated molecules, 298.15 K, bond dissociation enthalpies in kJ/mol, ±2 kJ/mol)

O=C(O)C12CCC(CCO)C1CC2 + O → OO + CCC1CCC2(C(=O)O)CCC12: ΔH 258.2 kJ/mol
  broken: O-C in O=C(O)C12CCC(CCO)C1CC2 391.3, O-H in O 496.4
  formed: O-O in OO 209.5, C-H in CCC1CCC2(C(=O)O)CCC12 420.0